Conformers (calculated, isolated molecules, atoms numbered as in the SMILES, hydrogens last, ±0.1 kcal/mol)

CC(=O)Nc1ccc(Br)nn1

| conformer | shape | relative energy (kcal/mol) |
| --- | --- | --- |
| 1 | C1-C2-N4-C5 178°; C2-N4-C5-C6 2° | 0.00 |
| 2 | C1-C2-N4-C5 0°; C2-N4-C5-C6 179° | 4.90 |
| 3 | C1-C2-N4-C5 1°; C2-N4-C5-C6 0° | 6.14 |

17
CC(=O)Nc1ccc(Br)nn1 conformer 1, 0.00 kcal/mol
C -3.24 -0.38 0.17
C -1.86 -0.13 -0.38
O -1.65 0.02 -1.57
N -0.86 -0.13 0.56
C 0.51 0.02 0.37
C 1.11 0.25 -0.88
C 2.47 0.38 -0.88
C 3.13 0.28 0.35
Br 5.00 0.45 0.43
N 2.52 0.06 1.50
N 1.19 -0.06 1.50
H -3.95 0.22 -0.39
H -3.31 -0.15 1.23
H -3.49 -1.43 0.02
H -1.11 -0.27 1.53
H 0.51 0.31 -1.77
H 3.03 0.55 -1.79

17
CC(=O)Nc1ccc(Br)nn1 conformer 2, 4.90 kcal/mol
C 2.70 0.06 0.36
C 1.79 0.67 1.37
O 2.18 1.22 2.38
N 0.40 0.64 1.17
C -0.39 0.12 0.16
C -1.79 0.25 0.29
C -2.56 -0.27 -0.71
C -1.88 -0.89 -1.77
Br -2.87 -1.64 -3.19
N -0.58 -0.99 -1.85
N 0.19 -0.48 -0.87
H 2.57 0.52 -0.62
H 3.71 0.19 0.72
H 2.47 -1.00 0.22
H -0.08 1.09 1.93
H -2.22 0.74 1.14
H -3.64 -0.22 -0.70

17
CC(=O)Nc1ccc(Br)nn1 conformer 3, 6.14 kcal/mol
C -0.80 1.91 -1.44
C 0.60 2.05 -0.91
O 1.29 3.01 -1.17
N 1.13 1.05 -0.10
C 0.67 -0.16 0.39
C -0.59 -0.73 0.15
C -0.84 -1.95 0.74
C 0.18 -2.51 1.51
Br -0.09 -4.18 2.34
N 1.35 -1.94 1.70
N 1.59 -0.76 1.14
H -1.53 1.84 -0.62
H -1.01 2.80 -2.02
H -0.90 1.03 -2.07
H 2.07 1.26 0.19
H -1.34 -0.26 -0.45
H -1.78 -2.46 0.61

CC(=O)Nc1ccc(C)nn1

| conformer | shape | relative energy (kcal/mol) |
| --- | --- | --- |
| 1 | C1-C2-N4-C5 178°; C2-N4-C5-C6 1° | 0.00 |
| 2 | C1-C2-N4-C5 -1°; C2-N4-C5-C6 -179° | 4.63 |
| 3 | C1-C2-N4-C5 1°; C2-N4-C5-C6 -1° | 5.78 |